# Computed electron affinities of radicals (isolated molecules, 298.15 K, ±2 kJ/mol)

radical: anion, electron affinity (kJ/mol)
- [CH2]C(=O)Nc1cc(S)no1: [CH2-]C(=O)Nc1cc(S)no1, 230.1
- CC(=O)Nc1cc([S])no1: CC(=O)Nc1cc([S-])no1, 279.5
- CC(=O)[N]c1cc(S)no1: CC(=O)[N-]c1cc(S)no1, 317.3